**Conformers, calculated (gas phase, atoms numbered as in the SMILES, hydrogens last, machine-learned potential, ±0.4 kJ/mol)**

NC[C@H](O[C@@H]1[C@H]2CCCS[C@H]2OC[C@@H]1[N+](=O)[O-])c1csnn1:

conformer,shape,ΔE (kJ/mol)
1,H23-N1-C2-C3 -60°; N1-C2-C3-O4 180°; C2-C3-O4-C5 162°; C3-O4-C5-C6 -87°; C13-C14-N15-O16 -13°; O4 on C5 axial; C7 on C6 axial; S10 on C11 equatorial; N15 on C14 equatorial; C5 on C6 equatorial; O12 on C11 axial,0.00
2,H23-N1-C2-C3 58°; N1-C2-C3-O4 -60°; C2-C3-O4-C5 131°; C3-O4-C5-C6 -145°; C13-C14-N15-O16 -176°; O4 on C5 axial; C7 on C6 axial; S10 on C11 equatorial; N15 on C14 equatorial; C5 on C6 equatorial; O12 on C11 axial,11.26
3,H23-N1-C2-C3 73°; N1-C2-C3-O4 -63°; C2-C3-O4-C5 159°; C3-O4-C5-C6 -85°; C13-C14-N15-O16 168°,15.08
4,H23-N1-C2-C3 -63°; N1-C2-C3-O4 -63°; C2-C3-O4-C5 160°; C3-O4-C5-C6 -88°; C13-C14-N15-O16 167°,16.46
5,H23-N1-C2-C3 -60°; N1-C2-C3-O4 180°; C2-C3-O4-C5 165°; C3-O4-C5-C6 -87°; C13-C14-N15-O16 -12°,19.41

NNc1cc(C(F)(F)F)ccc1/N=C/[C@H]1CCCCN1:

conformer,shape,ΔE (kJ/mol)
1,H21-N1-N2-C3 -34°; N1-N2-C3-C4 -26°; C4-C5-C6-F7 -131°; C11-C12-N13-C14 -44°; N13-C14-C15-C16 118°; C14 on C15 equatorial,0.00
2,H21-N1-N2-C3 148°; N1-N2-C3-C4 -25°; C4-C5-C6-F7 180°; C11-C12-N13-C14 -44°; N13-C14-C15-C16 122°; C14 on C15 equatorial,1.41
3,H21-N1-N2-C3 34°; N1-N2-C3-C4 25°; C4-C5-C6-F7 69°; C11-C12-N13-C14 48°; N13-C14-C15-C16 -101°; C14 on C15 equatorial,4.10
4,H21-N1-N2-C3 148°; N1-N2-C3-C4 -25°; C4-C5-C6-F7 -76°; C11-C12-N13-C14 -46°; N13-C14-C15-C16 17°; C14 on C15 equatorial,6.69
5,H21-N1-N2-C3 142°; N1-N2-C3-C4 -23°; C4-C5-C6-F7 -176°; C11-C12-N13-C14 37°; N13-C14-C15-C16 109°; C14 on C15 equatorial,7.32

NNc1cc(C(F)(F)F)ccc1/N=C\[C@H]1CCCCN1:

conformer,shape,ΔE (kJ/mol)
1,H21-N1-N2-C3 -144°; N1-N2-C3-C4 20°; C4-C5-C6-F7 170°; C11-C12-N13-C14 -112°; N13-C14-C15-C16 127°; C14 on C15 equatorial; hydrogen bond N2-H···N20 2.22 Å,0.00
2,H21-N1-N2-C3 84°; N1-N2-C3-C4 -25°; C4-C5-C6-F7 160°; C11-C12-N13-C14 -70°; N13-C14-C15-C16 -173°; C14 on C15 axial,9.26
3,H21-N1-N2-C3 -90°; N1-N2-C3-C4 -21°; C4-C5-C6-F7 172°; C11-C12-N13-C14 -81°; N13-C14-C15-C16 -59°; C14 on C15 equatorial,10.93